# Bond dissociation enthalpies, calculated (isolated molecules, 298.15 K, some bonds left out, from a machine-learned potential, ±0.02 eV)

## CN(C)CSC(=O)Cc1ccc([N+](=O)[O-])cc1

| bond | radicals formed | bond dissociation enthalpy (eV) |
| --- | --- | --- |
| C-C | CN(C)CS[C]=O + [CH2]c1ccc([N+](=O)[O-])cc1 | 3.026 |
| C-S | [CH2]N(C)C + O=C([S])Cc1ccc([N+](=O)[O-])cc1 | 3.185 |
| C-N | C[N]C + [CH2]SC(=O)Cc1ccc([N+](=O)[O-])cc1 | 3.348 |
| C-S | CN(C)C[S] + O=[C]Cc1ccc([N+](=O)[O-])cc1 | 3.359 |
| C-N | methyl radical ([CH3]) + C[N]CSC(=O)Cc1ccc([N+](=O)[O-])cc1 | 3.618 |
| C-H | CN(C)CSC(=O)[CH]c1ccc([N+](=O)[O-])cc1 + hydrogen atom ([H]) | 3.671 |
| C-H | CN(C)[CH]SC(=O)Cc1ccc([N+](=O)[O-])cc1 + hydrogen atom ([H]) | 3.997 |
| C-H | [CH2]N(C)CSC(=O)Cc1ccc([N+](=O)[O-])cc1 + hydrogen atom ([H]) | 4.059 |
| C-C | [CH2]C(=O)SCN(C)C + O=[N+]([O-])c1cc[c]cc1 | 4.288 |
| C-H | CN(C)CSC(=O)Cc1[c]cc([N+](=O)[O-])cc1 + hydrogen atom ([H]) | 4.948 |
| C-H | CN(C)CSC(=O)Cc1c[c]c([N+](=O)[O-])cc1 + hydrogen atom ([H]) | 5.009 |

## OCC1CN(CO)CCO1

| bond | radicals formed | bond dissociation enthalpy (eV) |
| --- | --- | --- |
| C-N | OCC1C[N]CCO1 + [CH2]O | 3.559 |
| C-C | [CH2]O + OCN1C[CH]OCC1 | 3.778 |
| C-O | [CH2]N1CCOC(CO)C1 + hydroxyl radical ([OH]) | 3.939 |
| C-H | OCC1[CH]N(CO)CCO1 + hydrogen atom ([H]) | 4.008 |
| C-H | OCC1CN(CO)[CH]CO1 + hydrogen atom ([H]) | 4.049 |
| C-H | O[CH]N1CCOC(CO)C1 + hydrogen atom ([H]) | 4.081 |
| C-H | O[CH]C1CN(CO)CCO1 + hydrogen atom ([H]) | 4.131 |
| C-O | hydroxyl radical ([OH]) + [CH2]C1CN(CO)CCO1 | 4.166 |
| C-H | OC[C]1CN(CO)CCO1 + hydrogen atom ([H]) | 4.194 |
| C-H | OCC1CN(CO)C[CH]O1 + hydrogen atom ([H]) | 4.309 |
| O-H | [O]CN1CCOC(CO)C1 + hydrogen atom ([H]) | 4.570 |
| O-H | [O]CC1CN(CO)CCO1 + hydrogen atom ([H]) | 4.623 |

## C#Cc1cccc(CC)n1

| bond | radicals formed | bond dissociation enthalpy (eV) |
| --- | --- | --- |
| C-C | C#Cc1cccc([CH2])n1 + methyl radical ([CH3]) | 3.437 |
| C-H | C#Cc1cccc([CH]C)n1 + hydrogen atom ([H]) | 3.801 |
| C-C | C#Cc1ccc[c]n1 + ethyl radical ([CH2]C) | 4.301 |
| C-H | C#Cc1cccc(C[CH2])n1 + hydrogen atom ([H]) | 4.420 |
| C-H | C#Cc1c[c]cc(CC)n1 + hydrogen atom ([H]) | 4.862 |
| C-H | C#Cc1cc[c]c(CC)n1 + hydrogen atom ([H]) | 4.905 |
| C-H | C#Cc1[c]ccc(CC)n1 + hydrogen atom ([H]) | 4.951 |
| C-H | [C]#Cc1cccc(CC)n1 + hydrogen atom ([H]) | 5.732 |
| C-C | [C]#C + CCc1ccc[c]n1 | 5.760 |